## Enthalpies of homolysis, computed (isolated molecules, 298.15 K, ±0.5 kcal/mol)

### O=CCSSCCF

bond: radicals formed | enthalpy of homolysis (kcal/mol)
C-C: formyl radical ([CH]=O) + [CH2]SSCCF | 77.0
C-S: [CH2]C=O + FCCS[S] | 51.6
S-S: O=CC[S] + FCC[S] | 65.7
C-S: O=CCS[S] + [CH2]CF | 60.9
C-C: [CH2]SSCC=O + [CH2]F | 86.3
C-F: [CH2]CSSCC=O + fluorine atom ([F]) | 111.3
C-H: O=[C]CSSCCF + hydrogen atom ([H]) | 89.3
C-H: O=C[CH]SSCCF + hydrogen atom ([H]) | 85.3
C-H: O=CCSS[CH]CF + hydrogen atom ([H]) | 95.3
C-H: O=CCSSC[CH]F + hydrogen atom ([H]) | 98.5

### O=[N+]([O-])CSSCCO

C-S: [CH2][N+](=O)[O-] + OCCS[S] | 57.3
S-S: O=[N+]([O-])C[S] + OCC[S] | 66.9
C-S: O=[N+]([O-])CS[S] + [CH2]CO | 64.8
C-C: [CH2]SSC[N+](=O)[O-] + [CH2]O | 83.7
C-O: [CH2]CSSC[N+](=O)[O-] + hydroxyl radical ([OH]) | 94.2
C-H: O=[N+]([O-])[CH]SSCCO + hydrogen atom ([H]) | 91.6
C-H: O=[N+]([O-])CSS[CH]CO + hydrogen atom ([H]) | 95.4
C-H: O=[N+]([O-])CSSC[CH]O + hydrogen atom ([H]) | 91.7
O-H: [O]CCSSC[N+](=O)[O-] + hydrogen atom ([H]) | 106.9
C-N: O=[N+][O-] + [CH2]SSCCO | 52.7

### C=CCC[N+](=O)[O-]

C-C: vinyl radical ([CH]=C) + [CH2]C[N+](=O)[O-] | 101.7
C-C: allyl radical ([CH2]C=C) + [CH2][N+](=O)[O-] | 76.1
C-H: [CH]=CCC[N+](=O)[O-] + hydrogen atom ([H]) | 111.5
C-H: C=[C]CC[N+](=O)[O-] + hydrogen atom ([H]) | 108.7
C-H: C=C[CH]C[N+](=O)[O-] + hydrogen atom ([H]) | 86.9
C-H: C=CC[CH][N+](=O)[O-] + hydrogen atom ([H]) | 97.0
C-N: [CH2]CC=C + O=[N+][O-] | 62.2

### CC(C)(C)C[N+](=O)[O-]

C-C: methyl radical ([CH3]) + C[C](C)C[N+](=O)[O-] | 86.3
C-C: tert-butyl radical (C[C](C)C) + [CH2][N+](=O)[O-] | 88.2
C-H: [CH2]C(C)(C)C[N+](=O)[O-] + hydrogen atom ([H]) | 102.7
C-H: CC(C)(C)[CH][N+](=O)[O-] + hydrogen atom ([H]) | 98.3
C-N: [CH2]C(C)(C)C + O=[N+][O-] | 62.6